Calculated vibrations (gas phase, harmonic)

**COOCc1ccncc1, C7H9NO2**

Frequencies (harmonic, cm-1): 22, 63, 100, 152, 222, 257, 356, 383, 425, 456, 500, 630, 678, 758, 798, 818, 863, 888, 979, 1002, 1004, 1009, 1043, 1064, 1091, 1109, 1184, 1213, 1236, 1247, 1259, 1294, 1366, 1388, 1445, 1455, 1477, 1484, 1519, 1532, 1615, 1650, 3033, 3050, 3109, 3114, 3140, 3173, 3174, 3193, 3197
Zero-point energy: 4.167 eV
Entropy at 298.15 K (vibrations below 60 cm^-1 counted as 60): 401.5 J/(mol K)
Rotational constants (GHz): 2.517, 0.889, 0.855

**CS[C@H]1CCC[C@H](C#N)N1, C7H12N2S**

Frequencies (harmonic, cm-1): 50, 88, 131, 147, 171, 196, 251, 295, 339, 398, 438, 471, 538, 544, 603, 719, 747, 768, 834, 868, 902, 939, 961, 974, 984, 1059, 1077, 1095, 1112, 1154, 1200, 1222, 1280, 1298, 1324, 1353, 1356, 1366, 1376, 1394, 1404, 1478, 1480, 1490, 1490, 1501, 1502, 2296, 2980, 3037, 3045, 3049, 3054, 3075, 3096, 3106, 3111, 3120, 3146, 3542
Zero-point energy: 5.085 eV
Entropy at 298.15 K (vibrations below 60 cm^-1 counted as 60): 420.6 J/(mol K)
Rotational constants (GHz): 1.602, 0.888, 0.653